**Calculated bond lengths and angles of C#CC[C@H]1COC(=O)[C@@H]1[N+](=O)[O-] (gas phase, atoms numbered as in the SMILES, hydrogens last)**

{"bond": "C1#C2", "length_angstrom": 1.205}
{"bond": "C2-C3", "length_angstrom": 1.462}
{"bond": "C3-C4", "length_angstrom": 1.528}
{"bond": "C4-C5", "length_angstrom": 1.528}
{"bond": "C5-O6", "length_angstrom": 1.438}
{"bond": "O6-C7", "length_angstrom": 1.348}
{"bond": "C7=O8", "length_angstrom": 1.189}
{"bond": "C7-C9", "length_angstrom": 1.530}
{"bond": "C9-N10", "length_angstrom": 1.491}
{"bond": "N10=O11", "length_angstrom": 1.221}
{"bond": "N10-O12", "length_angstrom": 1.218}
{"bond": "C9-C4", "length_angstrom": 1.514}
{"bond": "C1-H13", "length_angstrom": 1.062}
{"bond": "C3-H14", "length_angstrom": 1.091}
{"bond": "C3-H15", "length_angstrom": 1.091}
{"bond": "C4-H16", "length_angstrom": 1.090}
{"bond": "C5-H17", "length_angstrom": 1.085}
{"bond": "C5-H18", "length_angstrom": 1.090}
{"bond": "C9-H19", "length_angstrom": 1.089}

{"angle": "C1-C2-C3", "value_degrees": 177.4}
{"angle": "C2-C3-C4", "value_degrees": 112.5}
{"angle": "C3-C4-C5", "value_degrees": 114.4}
{"angle": "C3-C4-C9", "value_degrees": 115.4}
{"angle": "C5-C4-C9", "value_degrees": 100.4}
{"angle": "C4-C5-O6", "value_degrees": 105.7}
{"angle": "C5-O6-C7", "value_degrees": 110.7}
{"angle": "O6-C7-O8", "value_degrees": 124.3}
{"angle": "O6-C7-C9", "value_degrees": 108.2}
{"angle": "O8-C7-C9", "value_degrees": 127.5}
{"angle": "C7-C9-N10", "value_degrees": 109.7}
{"angle": "C7-C9-C4", "value_degrees": 103.4}
{"angle": "N10-C9-C4", "value_degrees": 114.5}
{"angle": "C9-N10-O11", "value_degrees": 117.2}